Geometry, calculated (gas phase, Å, at the energy minimum):

14
C4H8OS
O 0.5512 0.5018 1.2594
S -2.0581 0.7726 -0.6205
H 1.6301 1.1879 -0.3770
C 0.6075 1.1895 0.0181
C 0.3272 -0.8915 1.0058
H -0.6883 -1.7583 -0.7377
H -0.5387 -1.2009 1.5910
H -0.1221 0.5997 -1.9559
H 1.0027 -1.3107 -1.0115
C 0.0813 -1.0300 -0.4995
H 1.1934 -1.4648 1.3358
H -1.9670 0.7979 0.7150
C -0.3023 0.3931 -0.9033
H 0.2832 2.2137 0.1803

Structure: S[C@@H]1CCOC1

28
C12H12F3N
F -0.7495 -2.3663 4.5530
H -3.2274 -1.0056 2.0228
C 1.5154 -0.9980 -2.9383
H 1.9957 2.4285 -3.3791
C 0.5175 2.0714 -1.1225
H 2.2679 1.0513 -4.5855
H 1.7862 -1.2305 -3.9646
C -1.8500 -0.1981 0.5850
H 1.4590 0.2735 1.0948
C 0.0856 -0.5112 2.5493
C 0.4340 0.0078 1.3125
C -1.5898 -1.3988 4.1616
C 1.9513 1.3734 -3.6058
C -2.2059 -0.7179 1.8244
C -0.5345 0.1731 0.3207
H 0.8051 2.5954 -0.2216
H 0.2609 2.6859 -1.9762
H 0.5177 -1.3927 -2.7405
H -0.8815 0.5375 -1.8012
N 1.2218 0.8323 -1.3701
C 1.5583 0.4773 -2.6969
C -0.1872 0.7585 -0.9966
H -2.6038 -0.0818 -0.1827
F -1.5259 -0.4381 5.0964
H 2.2040 -1.5064 -2.2639
C -1.2358 -0.8713 2.8049
F -2.8255 -1.9047 4.2049
H 0.8366 -0.6445 3.3153

Structure: C=C(C)N1C[C@@H]1c1ccc(C(F)(F)F)cc1

25
C8H13NO3
H 0.1564 1.3682 -1.0491
C 0.3880 -1.3959 -0.0103
H 2.4498 2.9186 2.8282
H 1.2215 1.8306 3.4696
C -1.4418 -0.8941 -1.6610
H -2.1084 -2.0843 -3.8749
C -2.4120 -2.5538 -2.9435
O 0.5301 -2.5797 -0.1576
H 2.6384 1.1780 2.6518
H 1.8737 2.1990 0.4967
C 1.9124 1.9907 2.6412
C 0.3726 0.7789 1.0378
H -3.4225 -2.2398 -2.6964
H -2.3503 -3.6328 -3.0176
H 1.4501 -1.0001 1.8115
O -2.0783 -0.0493 -2.2446
C 1.1662 2.0437 1.3157
H 2.1472 -0.2759 0.3618
H -1.3800 1.3022 -0.1857
H 0.4884 2.9005 1.3086
H -0.3446 0.6201 1.8480
C -0.4042 0.8343 -0.2777
C 1.2096 -0.4874 0.8846
O -1.5083 -2.1998 -1.8902
N -0.5539 -0.5718 -0.6468

Structure: CC[C@@H]1CC(=O)N(C(=O)OC)C1

44
C17H20FN3O3
F 1.2405 1.5507 -6.5856
C -2.3891 -1.6976 -1.8850
H -2.3861 -2.7557 -2.1433
H -1.9762 -0.2685 5.7492
O -0.8189 0.5159 3.5451
C 1.4165 0.5696 2.5905
C -0.2524 0.6349 4.8468
H 0.3293 1.5577 4.9062
C 3.3808 0.8130 -5.9721
H 0.9277 1.0154 -2.1883
H 3.7269 0.8529 -6.9938
C -1.3939 0.6467 5.8314
H 3.2699 0.5907 1.4998
H -2.4473 -0.4501 1.9038
H -3.7992 -2.0240 1.2601
C 2.4574 0.7347 -3.4635
N 1.8865 0.7103 -2.1986
C 2.4998 0.4235 -0.9994
H -1.4828 -1.2429 -2.2815
C 2.1926 0.5390 1.4383
H 0.4176 -0.2084 5.0298
H -1.0071 0.7225 6.8461
H 4.4597 0.0746 -2.9880
H 1.8978 0.6561 3.5520
C 3.7791 0.3819 -3.7623
H -1.5746 -1.9226 0.0863
O 3.6884 0.1810 -0.9116
H -3.6490 -3.2792 0.0329
H -3.2474 -1.2257 -2.3620
C 0.2059 0.3518 0.0999
C 0.0294 0.4874 2.4876
C 2.0808 1.1583 -5.6323
H -0.3035 0.2397 -0.8478
H -2.0498 1.4944 5.6448
H -2.5431 1.2182 1.3752
O -2.5307 -0.1103 -0.1419
N 1.6056 1.1263 -4.4172
H -4.6006 -1.8237 -0.3022
C -3.7056 -2.2024 0.1900
C -0.5863 0.3621 1.2335
C -2.0910 0.2525 1.1460
C 1.5989 0.4439 0.1854
C -2.4781 -1.5185 -0.3854
N 4.2218 0.4241 -5.0191

Structure: CCOc1ccc(C(=O)Nc2cncc(F)n2)cc1COC(C)C

21
C6H10N2O3
C 1.3699 -1.5348 -0.5425
C 0.4688 0.8738 0.1628
H 1.4361 -3.1998 0.6411
H 2.5010 0.0498 0.3417
H -3.1425 0.1821 1.8146
N 1.1954 -2.2235 0.7301
O -1.3327 -0.7446 0.1820
H -3.5173 1.9002 1.4970
O 0.1188 2.4849 -1.7857
C -0.9167 0.3637 0.4177
O -1.6696 1.3438 0.9233
H 2.3053 0.7347 -2.3150
H 0.7564 1.5491 0.9647
H 0.5272 -1.6499 -1.2269
N 1.6894 0.7488 -1.5192
H -3.4942 0.7158 0.1605
C -3.0496 1.0033 1.1092
C 0.6529 1.5762 -1.2145
H 2.2585 -1.9326 -1.0367
H 0.2193 -2.1803 0.9911
C 1.6236 -0.0608 -0.2953

Structure: COC(=O)[C@@H]1C(=O)N[C@@H]1CN

28
C7H15N3O3
N 1.4570 1.4892 0.7843
C 1.6703 -0.8940 2.5065
O -0.9846 -2.0191 -0.3440
H -1.4862 2.9249 0.5206
H 0.0517 -1.3559 1.3385
H -0.4301 -3.3800 -2.4824
C 1.0445 0.1383 0.4163
O -2.2513 1.1727 -1.1103
H 2.4479 -1.5003 2.0235
H -1.8844 1.7169 -1.8148
H -1.7177 0.5388 0.7064
H -2.0505 -2.6747 -2.6062
H 1.9283 -0.3474 -0.0257
H 1.2668 -1.4537 3.3470
C -0.0732 0.1955 -0.6478
H 0.6856 3.3116 1.3894
C -1.2427 1.0426 -0.1395
N 0.5860 -0.5391 1.6048
H 2.1385 0.0111 2.8856
C 0.3376 2.2975 1.2079
H -0.9084 -2.5164 -3.9713
H 0.3333 0.7057 -1.5224
H -0.0325 1.8744 2.1443
C -1.0094 -2.5577 -2.8934
O -0.5042 -1.3053 -2.4121
H 1.9147 1.9262 -0.0059
C -0.5697 -1.1574 -1.0835
N -0.7174 2.3555 0.1840

Structure: CN[C@@H]1NCN[C@@H](O)[C@@H]1C(=O)OC